Bonds broken and formed, calculated (isolated molecules, 298.15 K, bond dissociation enthalpies in kJ/mol, ±2 kJ/mol):

CSc1cccc(NCC=O)c1 + Cl (hydrogen chloride) → O=CCl + CNc1cccc(SC)c1; broken C-C in CSc1cccc(NCC=O)c1 315.2, Cl-H in Cl (hydrogen chloride) 431.1; formed C-Cl in O=CCl 347.1, C-H in CNc1cccc(SC)c1 378.6; ΔH 746.3 - 725.7 = 20.6 kJ/mol